**Calculated bond dissociation enthalpies of CC(=O)NC1=CC(Oc2ccccc2)C1 (isolated molecules, 298.15 K, ±0.03 eV)**

bond: radicals formed, bond dissociation enthalpy (eV)
- C-H: CC(=O)NC1=[C]C(Oc2ccccc2)C1 + [H], 4.956
- C-N: CC([NH])=O + [C]1=CC(Oc2ccccc2)C1, 4.955
- C-H: CC(=O)NC1=CC(Oc2cc[c]cc2)C1 + [H], 4.926
- C-H: CC(=O)NC1=CC(Oc2c[c]ccc2)C1 + [H], 4.869
- C-H: CC(=O)NC1=CC(Oc2[c]cccc2)C1 + [H], 4.867
- C-O: CC(=O)NC1=CC([O])C1 + [c]1ccccc1, 4.370
- C-H: [CH2]C(=O)NC1=CC(Oc2ccccc2)C1 + [H], 4.243
- N-H: CC(=O)[N]C1=CC(Oc2ccccc2)C1 + [H], 4.092
- C-H: CC(=O)NC1=CC(Oc2ccccc2)[CH]1 + [H], 4.017
- C-H: CC(=O)NC1=C[C](Oc2ccccc2)C1 + [H], 3.996
- C-C: [CH3] + O=[C]NC1=CC(Oc2ccccc2)C1, 3.861
- C-N: C[C]=O + [NH]C1=CC(Oc2ccccc2)C1, 3.546
- C-O: CC(=O)NC1=C[CH]C1 + [O]c1ccccc1, 2.625